Relaxed molecules, calculated positions (Å). Atoms in the order of the SMILES, hydrogens last

19
C6H9BO3
C 2.969 -1.653 0.480
C 1.571 -1.322 0.745
C 0.417 -1.043 0.980
C -0.949 -0.719 1.206
C -1.495 0.415 0.729
O -2.812 0.715 0.884
C -0.773 1.455 -0.058
B -0.644 1.062 -1.601
O -1.183 1.814 -2.600
O 0.037 -0.042 -1.993
H 3.617 -1.253 1.257
H 3.105 -2.733 0.445
H 3.287 -1.242 -0.477
H -1.561 -1.429 1.747
H -3.250 -0.009 1.340
H -1.285 2.406 0.084
H 0.238 1.553 0.345
H -1.675 2.565 -2.271
H 0.389 -0.542 -1.249

SMILES: CC#C/C=C(/O)CB(O)O

17
C6H10Si
C 2.271 0.809 -1.680
C 1.619 0.121 -0.740
C 0.286 -0.479 -0.930
C -0.040 -1.118 -2.067
C -0.691 -0.395 0.160
C -0.539 0.300 1.301
Si -1.848 0.351 2.609
H 3.259 1.203 -1.499
H 1.823 0.997 -2.647
H 2.079 -0.015 0.232
H 0.671 -1.230 -2.872
H -1.025 -1.543 -2.197
H -1.611 -0.947 -0.008
H 0.381 0.859 1.440
H -2.986 -0.479 2.165
H -1.337 -0.168 3.893
H -2.311 1.734 2.837

SMILES: C=CC(=C)/C=C/[SiH3]

17
C7H8N2
C 0.696 2.625 -0.640
C 0.056 1.501 -0.281
C -1.400 1.486 0.076
C 0.799 0.253 -0.237
C 0.282 -0.945 0.100
C 1.114 -2.124 0.111
N 0.754 -3.328 0.410
C -0.529 -3.532 0.756
N -1.617 -3.798 1.069
H 1.747 2.612 -0.893
H 0.181 3.574 -0.687
H -1.958 0.830 -0.593
H -1.822 2.485 0.008
H -1.548 1.117 1.091
H 1.852 0.307 -0.500
H -0.761 -1.059 0.370
H 2.157 -2.003 -0.162

SMILES: C=C(C)/C=C/C=N\C#N

19
C7H10O2
O -2.531 -1.144 3.098
C -1.415 -0.735 2.854
C -1.006 -0.219 1.554
C 0.163 0.278 1.107
C -0.367 0.534 -0.290
C 0.281 -0.233 -1.430
C 1.636 0.308 -1.825
O 2.511 0.179 -0.709
C -1.724 -0.048 0.235
H -0.630 -0.732 3.630
H 1.136 0.435 1.550
H -0.428 1.596 -0.539
H -0.373 -0.188 -2.306
H 0.381 -1.284 -1.150
H 1.545 1.360 -2.117
H 2.024 -0.251 -2.680
H 3.383 0.475 -0.972
H -2.027 -0.977 -0.249
H -2.561 0.647 0.240

SMILES: O=CC1=C[C@@H](CCO)C1

32
C11H20S
C 3.797 -0.675 0.596
C 3.289 0.492 0.992
C 1.886 0.963 0.754
S 1.947 2.521 -0.206
C 0.962 -0.079 0.134
C -0.507 0.359 0.074
C -1.027 0.523 1.473
C -1.436 1.680 1.994
C -1.390 -0.586 -0.787
C -0.909 -0.560 -2.239
C -2.831 -0.078 -0.760
C -1.360 -2.027 -0.277
H 3.210 -1.410 0.062
H 4.828 -0.922 0.801
H 3.923 1.197 1.515
H 1.464 1.295 1.705
H 2.655 2.022 -1.227
H 1.041 -0.991 0.732
H 1.328 -0.317 -0.866
H -0.544 1.339 -0.409
H -1.037 -0.365 2.098
H -1.788 1.747 3.014
H -1.432 2.589 1.406
H -0.860 0.463 -2.614
H 0.073 -1.015 -2.358
H -1.605 -1.118 -2.869
H -3.455 -0.684 -1.419
H -3.252 -0.120 0.243
H -2.883 0.957 -1.100
H -1.712 -2.097 0.752
H -2.015 -2.649 -0.890
H -0.359 -2.454 -0.327

SMILES: C=C[C@@H](S)C[C@H](C=C)C(C)(C)C

24
C5H15BO2Si
C -0.604 -0.848 -1.632
C -0.855 -0.692 -0.130
C -1.750 -1.837 0.352
C -1.561 0.641 0.133
Si 0.776 -0.779 0.808
C 2.074 0.418 0.175
B 1.646 1.930 0.261
O 1.415 2.557 1.451
O 1.445 2.718 -0.835
H -0.084 -1.779 -1.863
H -1.556 -0.857 -2.170
H -0.013 -0.021 -2.030
H -1.947 -1.768 1.424
H -2.714 -1.797 -0.164
H -1.304 -2.811 0.153
H -1.764 0.784 1.196
H -0.981 1.495 -0.217
H -2.520 0.660 -0.394
H 1.301 -2.162 0.721
H 0.522 -0.473 2.240
H 2.356 0.121 -0.838
H 2.954 0.254 0.805
H 1.519 1.977 2.205
H 1.647 2.267 -1.654

SMILES: CC(C)(C)[SiH2]CB(O)O

13
C2H6BNO3
O -1.837 0.388 -2.758
N -1.905 -0.143 -1.675
C -1.034 0.483 -0.653
C 0.012 -0.540 -0.233
B 0.921 -0.061 0.963
O 0.668 1.139 1.546
O 1.957 -0.805 1.452
H -1.686 0.724 0.186
H -0.595 1.394 -1.059
H -0.490 -1.470 0.051
H 0.638 -0.793 -1.093
H 1.275 1.324 2.267
H 2.077 -1.641 1.004

SMILES: O=NCCB(O)O

20
C5H10BNO3
C -2.239 1.263 0.996
N -1.539 -0.014 0.920
C -0.545 -0.130 0.132
C 0.185 -1.442 0.054
B 1.549 -1.445 0.870
O 1.662 -2.299 1.922
O 2.603 -0.644 0.561
C -0.068 0.990 -0.739
C 0.059 0.807 -2.190
O 1.219 0.837 -1.362
H -3.117 1.139 1.624
H -1.612 2.034 1.448
H -2.571 1.618 0.018
H 0.415 -1.676 -0.990
H -0.478 -2.209 0.445
H 2.521 -2.221 2.344
H 2.420 -0.102 -0.214
H -0.243 1.995 -0.378
H -0.172 -0.160 -2.617
H -0.053 1.662 -2.843

SMILES: C/N=C(/CB(O)O)[C@@H]1CO1